A relaxed molecule: calculated positions (Å); atoms in the order of the SMILES, hydrogens last

# COC(=O)C[C@H](C)N=[N+]=[N-]

{"atoms": ["C", "O", "C", "O", "C", "C", "C", "N", "N", "N", "H", "H", "H", "H", "H", "H", "H", "H", "H"],
 "positions": [[-0.164, -2.993, -1.573], [-0.014, -1.569, -1.636], [-0.3, -0.931, -0.493], [-0.651, -1.491, 0.515], [-0.151, 0.559, -0.641], [-0.069, 1.26, 0.704], [-0.043, 2.767, 0.539], [1.19, 0.85, 1.372], [1.045, 0.086, 2.33], [1.04, -0.604, 3.229], [-1.191, -3.254, -1.335], [0.108, -3.356, -2.557], [0.495, -3.406, -0.814], [-1.012, 0.924, -1.206], [0.738, 0.774, -1.236], [-0.919, 0.957, 1.316], [-0.943, 3.107, 0.028], [0.017, 3.256, 1.508], [0.826, 3.065, -0.048]]}